Geometry (calculated, gas phase, Å, at the energy minimum):

33
C14H15F3O
C -0.7963 -2.3163 0.5468
H -3.0337 1.7956 -1.5804
C 1.5682 -0.0070 -1.2244
H 2.5587 0.7572 2.4222
H -3.0492 0.8384 0.3773
C 2.7005 0.7501 -0.9631
H -0.2723 -1.8231 -1.4483
H -2.4646 -1.0304 -1.2351
F 4.6489 2.6048 -0.3631
H 1.2835 -0.2105 -2.2470
C -2.4087 1.2435 -2.2859
H -3.0311 0.5099 -2.8079
O -1.3151 0.6187 -1.6526
H -1.4522 0.6469 1.0860
H 3.3029 1.1295 -1.7754
H -2.0002 -2.9977 2.1102
H 0.5579 -0.6041 1.9456
C -0.4721 -1.2968 -0.5111
C 2.2807 0.5426 1.4002
F 5.3445 1.0044 0.8939
C -1.6971 -0.4051 -0.7560
C -2.2500 0.1204 0.5588
C 0.7747 -0.4969 -0.1860
H -3.7433 -1.3725 1.0131
C 1.1497 -0.2179 1.1276
C -1.8245 -2.2069 1.3907
F 4.1526 2.5835 1.7343
H -2.9517 -0.7209 2.4244
H -1.9982 1.9425 -3.0090
C 3.0533 1.0284 0.3532
H -0.1395 -3.1753 0.6118
C -2.7727 -1.0435 1.3972
C 4.2964 1.8084 0.6519

Structure: CO[C@@H]1CCC=C[C@@H]1c1ccc(C(F)(F)F)cc1

33
C14H15F3O
C 1.7607 -2.0842 0.7360
H -0.6698 1.1440 1.1006
H 2.4679 -2.2892 1.5262
O -2.1581 0.6061 -0.2184
H -3.8583 -0.1527 0.5583
H -3.3865 1.4030 1.2642
H -0.3613 0.9330 -1.8925
F 2.7509 -4.6574 0.9234
H -0.1280 -3.6917 -1.5737
C -3.0145 0.4452 0.8905
C -0.0471 -1.5629 -1.3072
C 0.2992 -2.8743 -1.0110
C 1.4108 -0.7757 0.4285
H -0.7581 -1.3591 -2.0958
H -2.1098 3.1526 0.5634
C 1.2544 1.8744 -0.8635
H -2.5022 -0.0767 1.7039
C 1.5391 -4.5489 0.3666
C 1.2154 3.0832 -0.2994
C -0.0150 3.6495 0.3465
C -1.2579 2.8618 -0.0520
H -0.1276 4.6979 0.0665
C 0.0875 0.9211 -0.8937
H 1.8523 0.0405 0.9857
F 0.6635 -5.0602 1.2471
H 0.1070 3.6396 1.4340
C 0.5036 -0.4994 -0.5945
H 2.1082 3.6965 -0.3072
C 1.2048 -3.1325 0.0120
F 1.5191 -5.3525 -0.7032
C -1.0039 1.3691 0.0772
H -1.5170 3.0713 -1.0924
H 2.1710 1.5286 -1.3265

Structure: CO[C@@H]1CCC=C[C@H]1c1ccc(C(F)(F)F)cc1

28
C13H10N4O
H 4.0181 5.1645 0.2844
C 2.0971 4.3615 0.8049
C -1.9664 -4.3471 -0.0685
C 0.6616 -0.0208 -0.3402
C 2.8333 2.0885 -0.5138
C -0.5904 -0.8170 -0.1761
H -1.2969 -5.1829 -0.1656
N 1.2275 3.3511 0.7617
N -3.8506 -3.1489 0.1872
C -0.4709 -2.2021 -0.2255
N -2.9945 -0.9190 0.1075
C -1.6301 -2.9548 -0.0858
C 3.7153 3.1555 -0.4530
H -0.2115 1.5484 0.6528
O 1.6567 -0.5027 -0.8523
C -1.8603 -0.2333 -0.0175
C -3.3198 -4.4188 0.0975
H -4.8183 -2.9114 0.3001
C 1.5962 2.2439 0.1162
N 0.6017 1.2622 0.1340
H 3.0733 1.1667 -1.0141
H 4.6831 3.0744 -0.9274
H -3.9594 -5.2812 0.1589
C -2.8410 -2.2377 0.0770
H -1.9765 0.8434 -0.0245
C 3.3522 4.3177 0.2172
H 0.5050 -2.6431 -0.3720
H 1.7656 5.2432 1.3370

Structure: O=C(Nc1ccccn1)c1cnc2[nH]ccc2c1

26
C8H16BrN
H -0.4817 -1.8735 -2.3167
H 0.8815 0.5816 2.9339
H -0.8305 1.9837 0.7883
H 0.8401 1.9484 1.8055
C -0.6505 1.4219 -1.2819
H 1.3297 -1.7331 1.9811
H 0.4209 1.6383 -1.2542
Br -3.0177 1.0374 0.3041
C -1.0595 1.1368 0.1529
H -0.5108 0.4761 -3.2063
H 2.3485 1.0964 2.0781
N 1.0029 0.0607 0.8718
C -0.4427 -0.1572 0.7034
C -0.7516 -1.3076 -0.2553
C 1.7264 -1.1784 1.1163
H 2.7681 -0.9369 1.3190
H -1.1628 2.3165 -1.6347
H -1.9751 0.0849 -2.3199
H -0.3483 -2.2412 0.1320
H -0.9030 -0.3784 1.6801
C -0.8997 0.2430 -2.2144
C -0.2529 -1.0260 -1.6691
H 1.6992 -1.8274 0.2458
C 1.2726 0.9673 1.9797
H -1.8358 -1.4292 -0.2765
H 0.8327 -0.9042 -1.6632

Structure: CN(C)[C@@H]1CCCC[C@H]1Br

15
C4H6N2O3
N 0.0339 -0.4784 -0.8059
H -0.1372 2.0163 -1.4696
H -1.3999 -0.9393 -1.9737
O -1.2378 -0.1676 -1.4248
O 0.7071 1.8132 -1.0579
H 1.0395 0.2884 -2.4117
H 1.9529 0.2407 -0.8825
C -0.1440 -0.4163 0.5922
N -0.7894 -1.0948 2.6486
C 0.9913 0.4648 -1.3379
H -1.3853 -2.2441 1.0467
O -0.0260 0.0666 2.7457
C 0.3289 0.4617 1.5136
H 0.9105 1.3617 1.4413
C -0.8446 -1.3729 1.3759

Structure: OCN(O)c1cnoc1

23
C9H10N4
C 0.3744 0.9053 0.1190
N 1.3792 -0.8056 -3.0959
H 1.2872 1.1582 -2.4770
H 2.4710 1.2174 0.5364
H -3.2011 0.1372 3.1208
C 1.1566 -2.0630 -2.7188
C -0.9059 0.6621 0.8595
C 1.5539 1.0120 1.0852
H 1.3918 1.8129 1.8044
H -0.4948 0.5742 3.0206
H 1.6856 0.0774 1.6299
H 0.2863 1.8567 -0.4147
N 0.6898 -2.4768 -1.5394
C 1.1121 0.1291 -2.1816
C -2.5800 0.2975 2.2567
H 1.3722 -2.8320 -3.4479
H -2.2563 0.5325 -0.7702
C -1.1886 0.5220 2.2016
C 0.6283 -0.1682 -0.9144
C 0.4268 -1.5208 -0.6498
N -2.0919 0.5191 0.2197
N -3.1274 0.2937 1.0484
H 0.0310 -1.8412 0.3075

Structure: C[C@@H](c1cncnc1)c1ccn[nH]1